## Enthalpies of isomers, computed (isolated molecules, 298.15 K, ±1.8 kJ/mol)

### C7H7F5O

isomer,relative enthalpy (kJ/mol)
C=CO[C@H](/C=C/C(F)(F)F)C(F)F,109.2
C=C(CO/C=C/C(F)(F)F)C(F)F,106.6
FC(F)/C(=C/OC(F)(F)F)C1CC1,106.6
FC(F)[C@H]1C[C@@H]1/C=C\OC(F)(F)F,98.7
FC(F)[C@H]1CCC=C1OC(F)(F)F,0.0

### C13H21F3O2S

isomer,relative enthalpy (kJ/mol)
O[C@H]1CCCCC[C@@H]1SC[C@@H]1C[C@@H](OC(F)(F)F)C1,8.6
O[C@H]1CCCCC[C@H]1SC[C@@H]1C[C@@H](OC(F)(F)F)C1,7.9
O[C@H]1CCCCC[C@H]1SC[C@@H]1C[C@H](OC(F)(F)F)C1,4.1
O[C@H]1CCCCC[C@@H]1SC[C@@H]1C[C@H](OC(F)(F)F)C1,0.0